Enthalpies of isomers (calculated, isolated molecules, 298.15 K)

C12H17NO (±0.6 kcal/mol)

isomer: enthalpy above the lowest of these (kcal/mol)
CC(C)(C)Cc1cccc(C(N)=O)c1: 0.0
Cc1cccc(NC(=O)CC(C)C)c1: 5.3
CCC(=O)Nc1cccc(C(C)C)c1: 6.1
CC(C)(C)CC(=O)Nc1ccccc1: 6.2
CCCC(=O)Nc1cccc(CC)c1: 7.1
CC(=O)c1cccc(NCC(C)C)c1: 19.7
CC(=O)CNc1cccc(C(C)C)c1: 21.0
CC(C)(C)CNc1cccc(C=O)c1: 23.3
CC(C)(C)c1cccc(NCC=O)c1: 27.9
CC(=O)CCc1cccc(N(C)C)c1: 30.1
CC(=O)Cc1cccc(CN(C)C)c1: 32.2
CN(C)COc1cccc(C2CC2)c1: 60.2

C9H16OS (±0.2 kcal/mol)

C1CC[C@@H]2CSCO[C@H]2CC1: 0.0
C1CC[C@@H]2CSCO[C@@H]2CC1: 0.8

C14H27N3OS (±0.3 kcal/mol)

CC/C=C(\OC)N1CCCN[C@@H]2SC[C@@H](N)C[C@@H]2C1: 0.0
CC/C=C(/OC)N1CCCN[C@@H]2SC[C@H](N)C[C@@H]2C1: 0.4
CC/C=C(\OC)N1CCCN[C@@H]2SC[C@@H](N)C[C@H]2C1: 2.8
CC/C=C(/OC)N1CCCN[C@@H]2SC[C@H](N)C[C@H]2C1: 5.3

C5H2F3N3O3 (±0.2 kcal/mol)

O=C(/C=C/c1nnon1)OC(F)(F)F: 0.0
O=C(/C=C\c1nnon1)OC(F)(F)F: 5.6

C7H8O2 (±0.19 kcal/mol)

C=C/C=C(/C=O)C(C)=O: 0.0
C=C/C=C(\C=O)C(C)=O: 0.8

C17H19NO3 (±0.3 kcal/mol)

CO[C@@]1([C@H](C)c2ccc([C@@H](O)c3ccccc3)nc2)CO1: 0.0
CO[C@@]1([C@H](C)c2ccc([C@H](O)c3ccccc3)nc2)CO1: 0.1
CO[C@@]1([C@@H](C)c2ccc([C@H](O)c3ccccc3)nc2)CO1: 0.1
CO[C@@]1([C@@H](C)c2ccc([C@@H](O)c3ccccc3)nc2)CO1: 1.4

C9H8ClF3N2O2 (±0.3 kcal/mol)

Cc1ccc(C/C(Cl)=N/O)c(OC(F)(F)F)n1: 0.0
Cc1ccc(C/C(Cl)=N\O)c(OC(F)(F)F)n1: 2.2

C13H12FN3O2S2 (±0.3 kcal/mol)

NS(=O)(=O)/C(F)=C/[C@@H](Sc1ccccc1)c1cccnn1: 0.0
NS(=O)(=O)/C(F)=C\[C@@H](Sc1ccccc1)c1cccnn1: 0.1